## Calculated electron affinities of radicals (isolated molecules, 298.15 K, machine-learned potential, ±1.8 kJ/mol)

radical: anion | electron affinity (kJ/mol)
- COCC(C)([O])O: COCC(C)([O-])O | 246
- [C]#CCC(N)CO: [C-]#CCC(N)CO | 321
- C#CCC([NH])CO: C#CCC([NH-])CO | 159
- C#CCC(N)C[O]: C#CCC(N)C[O-] | 213
- [CH2]C(=O)CNC[N+](=O)[O-]: [CH2-]C(=O)CNC[N+](=O)[O-] | 224
- CC(=O)[CH]NC[N+](=O)[O-]: CC(=O)[CH-]NC[N+](=O)[O-] | 165
- COC1=CC[CH]S1(=O)=O: COC1=CC[CH-]S1(=O)=O | 182
- [NH]Cc1ncn[nH]1: [NH-]Cc1ncn[nH]1 | 155
- NCC1=NC=N[N]1: NCc1ncn[n-]1 | 328